Computed conformers (isolated molecules, atoms numbered as in the SMILES, hydrogens last, machine-learned potential, ±0.1 kcal/mol)

CC#CN(C(=O)O)c1ccc(C(F)(F)F)cc1:

conformer: shape, ΔE (kcal/mol)
1: C3-N4-C5-O6 -175°; N4-C5-O7-H21 -180°; C3-N4-C8-C9 28°; C10-C11-C12-F13 -100°, 0.00
2: C3-N4-C5-O6 -175°; N4-C5-O7-H21 -1°; C3-N4-C8-C9 -150°; C10-C11-C12-F13 -156°, 1.56
3: C3-N4-C5-O6 6°; N4-C5-O7-H21 179°; C3-N4-C8-C9 41°; C10-C11-C12-F13 143°, 1.59
4: C3-N4-C5-O6 -11°; N4-C5-O7-H21 -6°; C3-N4-C8-C9 -45°; C10-C11-C12-F13 -146°, 6.31

CC#CN(C(=O)O)c1ccco1:

1: C3-N4-C5-O6 -180°; N4-C5-O7-H16 -180°; C3-N4-C8-C9 -179°, 0.00
2: C3-N4-C5-O6 -180°; N4-C5-O7-H16 0°; C3-N4-C8-C9 180°, 1.09
3: C3-N4-C5-O6 0°; N4-C5-O7-H16 -180°; C3-N4-C8-C9 -180°, 2.19
4: C3-N4-C5-O6 180°; N4-C5-O7-H16 180°; C3-N4-C8-C9 0°, 3.24
5: C3-N4-C5-O6 0°; N4-C5-O7-H16 0°; C3-N4-C8-C9 0°, 3.83

19
CC#CN(C(=O)O)c1ccco1 conformer 1, 0.00 kcal/mol
C -1.1524 -1.8305 3.0098
C -0.4482 -1.1185 1.9491
C 0.1296 -0.5260 1.0779
N 0.7613 0.1485 0.0782
C 2.1023 0.4719 0.1663
O 2.7153 1.0722 -0.6777
O 2.6299 0.0279 1.3173
C 0.0281 0.5353 -1.0586
C 0.3381 1.1899 -2.2059
C -0.8963 1.2496 -2.9366
C -1.8305 0.6353 -2.1788
O -1.2730 0.1870 -1.0113
H -0.8489 -2.8746 3.0508
H -0.9529 -1.3745 3.9774
H -2.2258 -1.7935 2.8335
H 3.5545 0.2983 1.2904
H 1.2998 1.5710 -2.4838
H -1.0531 1.6969 -3.9015
H -2.8777 0.4339 -2.2966

19
CC#CN(C(=O)O)c1ccco1 conformer 2, 1.09 kcal/mol
C 1.1910 0.1671 3.4606
C 0.9896 0.0874 2.0170
C 0.7873 0.0281 0.8303
N 0.6345 -0.0424 -0.5155
C 1.7597 -0.1152 -1.3534
O 1.6795 -0.1782 -2.5447
O 2.9263 -0.1073 -0.7010
C -0.6586 -0.0444 -1.0663
C -1.1494 -0.0968 -2.3289
C -2.5760 -0.0617 -2.1657
C -2.8192 0.0080 -0.8393
O -1.6391 0.0195 -0.1423
H 1.5562 -0.7763 3.8606
H 1.9020 0.9519 3.7105
H 0.2457 0.4014 3.9463
H 2.7712 -0.0573 0.2529
H -0.5779 -0.1527 -3.2333
H -3.3145 -0.0864 -2.9467
H -3.7083 0.0553 -0.2409

19
CC#CN(C(=O)O)c1ccco1 conformer 3, 2.19 kcal/mol
C 0.8716 -1.9333 -3.1523
C 0.7831 -1.0422 -2.0011
C 0.7067 -0.3073 -1.0540
N 0.6080 0.5220 0.0231
C 1.6001 1.4807 0.1580
O 2.5158 1.6097 -0.6068
O 1.4119 2.2440 1.2480
C -0.4790 0.3565 0.9042
C -0.9043 0.9637 2.0424
C -2.1057 0.2694 2.4075
C -2.3036 -0.6858 1.4742
O -1.3062 -0.6440 0.5389
H 0.6987 -1.3904 -4.0792
H 1.8525 -2.4012 -3.2038
H 0.1235 -2.7199 -3.0726
H 2.1474 2.8669 1.2419
H -0.4406 1.7828 2.5519
H -2.7296 0.4689 3.2601
H -3.0503 -1.4404 1.3195

19
CC#CN(C(=O)O)c1ccco1 conformer 4, 3.24 kcal/mol
C -3.2371 -1.5343 -0.4732
C -2.0627 -0.6737 -0.3740
C -1.1116 0.0580 -0.3004
N -0.0060 0.8451 -0.1996
C -0.0586 2.1888 -0.5528
O 0.8541 2.9641 -0.4998
O -1.2990 2.5042 -0.9697
C 1.1597 0.2054 0.2604
C 1.3418 -1.0914 0.6168
C 2.7207 -1.1768 1.0007
C 3.2408 0.0607 0.8436
O 2.2846 0.9270 0.3857
H -4.0444 -1.1595 0.1527
H -3.5919 -1.5884 -1.5003
H -2.9946 -2.5433 -0.1446
H -1.2527 3.4404 -1.1926
H 0.5995 -1.8670 0.6055
H 3.2452 -2.0493 1.3460
H 4.2122 0.4900 0.9956

CC#CN(CC#N)C(=O)O:

1: C3-N4-C5-C6 -70°; C3-N4-C8-O9 175°; N4-C8-O10-H16 -180°, 0.00
2: C3-N4-C5-C6 -66°; C3-N4-C8-O9 177°; N4-C8-O10-H16 2°, 1.77
3: C3-N4-C5-C6 83°; C3-N4-C8-O9 7°; N4-C8-O10-H16 180°, 1.77

16
CC#CN(CC#N)C(=O)O conformer 1, 0.00 kcal/mol
C 1.2297 -2.7984 -0.7064
C 0.5923 -1.5035 -0.4928
C 0.0431 -0.4509 -0.2967
N -0.4809 0.7820 -0.0810
C 0.4256 1.9133 0.0065
C 1.2277 1.8809 1.2381
N 1.8654 1.8516 2.2011
C -1.8074 0.9939 0.2244
O -2.2676 2.0733 0.5010
O -2.5114 -0.1427 0.1570
H 2.0984 -2.9076 -0.0605
H 0.5311 -3.5990 -0.4717
H 1.5485 -2.9152 -1.7400
H -0.1730 2.8199 -0.0082
H 1.0949 1.9015 -0.8509
H -3.4166 0.1009 0.3801

16
CC#CN(CC#N)C(=O)O conformer 2, 1.77 kcal/mol
C 0.1829 1.8854 2.3822
C 0.1863 1.0473 1.1868
C 0.1744 0.3499 0.2029
N 0.1673 -0.4360 -0.8981
C -1.0653 -0.6063 -1.6468
C -2.0863 -1.3148 -0.8629
N -2.8931 -1.8522 -0.2344
C 1.2813 -1.1977 -1.2681
O 1.2729 -1.9316 -2.2147
O 2.3510 -1.0244 -0.4894
H 1.1343 1.7966 2.9030
H -0.6059 1.5754 3.0641
H 0.0331 2.9314 2.1245
H -0.8206 -1.1822 -2.5356
H -1.4567 0.3662 -1.9389
H 2.1445 -0.4068 0.2254

16
CC#CN(CC#N)C(=O)O conformer 3, 1.77 kcal/mol
C -0.6153 -0.2281 -3.2268
C -0.2045 -0.1050 -1.8322
C 0.1429 -0.0395 -0.6825
N 0.4965 0.0996 0.6212
C -0.1250 1.1701 1.3868
C -1.4438 0.7891 1.9161
N -2.4789 0.4883 2.3321
C 1.2194 -0.9104 1.2244
O 1.6724 -1.8642 0.6569
O 1.3595 -0.6642 2.5440
H -0.1327 0.5237 -3.8478
H -0.3421 -1.2111 -3.6051
H -1.6934 -0.1168 -3.3216
H -0.2431 2.0274 0.7294
H 0.5213 1.4467 2.2131
H 1.8668 -1.4055 2.8921

CC#CN(CC)C(=O)O:

1: C3-N4-C5-C6 -83°; C3-N4-C7-O8 174°; N4-C7-O9-H18 -180°, 0.00
2: C3-N4-C5-C6 -82°; C3-N4-C7-O8 -5°; N4-C7-O9-H18 179°, 1.51
3: C3-N4-C5-C6 -84°; C3-N4-C7-O8 175°; N4-C7-O9-H18 1°, 1.55

18
CC#CN(CC)C(=O)O conformer 1, 0.00 kcal/mol
C -0.5934 -1.3909 -3.0180
C -0.4487 -0.6387 -1.7756
C -0.3699 -0.0221 -0.7441
N -0.2001 0.6765 0.4041
C 1.1642 0.9432 0.8703
C 1.7312 -0.2261 1.6517
C -1.2430 0.9795 1.2371
O -1.1179 1.5156 2.3127
O -2.4273 0.6177 0.7119
H 0.0298 -2.2831 -3.0088
H -1.6282 -1.7047 -3.1421
H -0.3169 -0.7872 -3.8802
H 1.1194 1.8380 1.4846
H 1.7594 1.1526 -0.0157
H 2.7545 -0.0139 1.9578
H 1.7341 -1.1282 1.0417
H 1.1355 -0.4058 2.5444
H -3.0826 0.8776 1.3680

18
CC#CN(CC)C(=O)O conformer 2, 1.51 kcal/mol
C 2.1928 2.2496 -1.4804
C 1.3585 1.3645 -0.6737
C 0.6597 0.6651 0.0129
N -0.1048 -0.1839 0.7440
C -0.2222 -1.5730 0.2823
C -1.2701 -1.7248 -0.8034
C -0.8782 0.3436 1.7459
O -0.8753 1.4938 2.1000
O -1.6581 -0.6096 2.3094
H 3.2506 2.0627 -1.3066
H 1.9851 3.2872 -1.2260
H 1.9895 2.1159 -2.5413
H 0.7620 -1.8558 -0.0849
H -0.4547 -2.1910 1.1435
H -1.2983 -2.7540 -1.1585
H -2.2555 -1.4651 -0.4206
H -1.0400 -1.0754 -1.6467
H -2.1412 -0.1498 3.0040

18
CC#CN(CC)C(=O)O conformer 3, 1.55 kcal/mol
C 0.3232 -0.0349 -3.3042
C 0.0205 -0.1386 -1.8789
C -0.2287 -0.2108 -0.6995
N -0.5169 -0.3238 0.6146
C -0.6230 0.8831 1.4404
C 0.7309 1.3501 1.9385
C -0.5147 -1.5624 1.2468
O -0.6718 -1.6854 2.4304
O -0.3341 -2.6124 0.4322
H 1.2360 0.5344 -3.4679
H 0.4657 -1.0267 -3.7295
H -0.4897 0.4482 -3.8424
H -1.1041 1.6420 0.8269
H -1.2781 0.6346 2.2702
H 1.1895 0.5789 2.5541
H 1.3927 1.5754 1.1033
H 0.6192 2.2504 2.5406
H -0.2166 -2.3018 -0.4755

CC#CN(N)C(=O)O:

1: C3-N4-N5-H12 59°; C3-N4-C6-O7 0°; N4-C6-O8-H14 0°, 0.00
2: C3-N4-N5-H12 -123°; C3-N4-C6-O7 -180°; N4-C6-O8-H14 180°, 0.04
3: C3-N4-N5-H12 123°; C3-N4-C6-O7 -180°; N4-C6-O8-H14 0°, 1.04
4: C3-N4-N5-H12 122°; C3-N4-C6-O7 0°; N4-C6-O8-H14 -180°, 1.87
5: C3-N4-N5-H12 -58°; C3-N4-C6-O7 -180°; N4-C6-O8-H14 180°, 2.57

14
CC#CN(N)C(=O)O conformer 1, 0.00 kcal/mol
C 1.7439 -1.5755 1.8470
C 0.8923 -0.8023 0.9497
C 0.1729 -0.1434 0.2433
N -0.6077 0.5579 -0.6092
N -0.5833 0.2740 -1.9885
C -1.4562 1.5744 -0.1551
O -1.5352 1.8777 0.9982
O -2.1494 2.1506 -1.1393
H 1.5445 -2.6413 1.7551
H 2.7976 -1.4006 1.6392
H 1.5490 -1.2828 2.8770
H -0.8462 -0.6947 -2.1251
H 0.3630 0.3967 -2.3284
H -1.8853 1.7093 -1.9638

14
CC#CN(N)C(=O)O conformer 2, 0.04 kcal/mol
C -0.3263 2.9508 0.3309
C -0.2034 1.5264 0.0390
C -0.1023 0.3492 -0.1871
N 0.0100 -0.9739 -0.4543
N -0.2920 -1.4046 -1.7624
C 0.4030 -1.9083 0.4696
O 0.5028 -3.0860 0.2228
O 0.6590 -1.3527 1.6639
H 0.3441 3.5377 -0.2938
H -1.3445 3.2973 0.1648
H -0.0704 3.1394 1.3719
H -1.0252 -2.1000 -1.6869
H 0.5247 -1.8918 -2.1128
H 0.9205 -2.0834 2.2344

14
CC#CN(N)C(=O)O conformer 3, 1.04 kcal/mol
C -2.8601 0.1513 -0.1191
C -1.4066 0.1666 0.0197
C -0.2081 0.2023 0.1519
N 1.1390 0.1792 0.2452
N 1.7638 1.1218 1.0835
C 1.9210 -0.7391 -0.4497
O 3.1169 -0.7540 -0.3602
O 1.2313 -1.5928 -1.2151
H -3.3401 -0.0956 0.8255
H -3.2268 1.1194 -0.4538
H -3.1582 -0.5937 -0.8546
H 2.3213 0.6020 1.7516
H 2.4211 1.6394 0.5115
H 0.2854 -1.4067 -1.1365

14
CC#CN(N)C(=O)O conformer 4, 1.87 kcal/mol
C -1.9647 2.1702 1.0598
C -0.9761 1.2101 0.5811
C -0.1721 0.4075 0.1867
N 0.7425 -0.4916 -0.2527
N 2.1042 -0.1476 -0.1160
C 0.3209 -1.6815 -0.7952
O -0.8253 -2.0149 -0.9319
O 1.3825 -2.4382 -1.1592
H -1.8614 2.3371 2.1302
H -1.8613 3.1258 0.5499
H -2.9680 1.7927 0.8711
H 2.5555 -0.8646 0.4374
H 2.5259 -0.1633 -1.0357
H 0.9974 -3.2417 -1.5255

CC#CN(O)C(=O)O:

1: C3-N4-O5-H12 -179°; C3-N4-C6-O7 179°; N4-C6-O8-H13 -180°; hydrogen bond O5-H···O7 1.97 Å, 0.00
2: C3-N4-O5-H12 180°; C3-N4-C6-O7 180°; N4-C6-O8-H13 0°; hydrogen bond O5-H···O7 1.98 Å, 1.62
3: C3-N4-O5-H12 94°; C3-N4-C6-O7 -27°; N4-C6-O8-H13 -8°; hydrogen bond O8-H···O5 1.92 Å, 2.06
4: C3-N4-O5-H12 179°; C3-N4-C6-O7 -2°; N4-C6-O8-H13 180°, 3.64

13
CC#CN(O)C(=O)O conformer 1, 0.00 kcal/mol
C 1.1540 -2.2327 -1.4157
C 0.6533 -0.9945 -0.8310
C 0.2311 0.0213 -0.3421
N -0.2302 1.1656 0.1836
O 0.1442 2.3484 -0.4675
C -0.9960 1.3352 1.2890
O -1.3353 2.4377 1.6680
O -1.3144 0.1771 1.8767
H 0.7913 -2.3560 -2.4340
H 0.8117 -3.0826 -0.8282
H 2.2418 -2.2456 -1.4290
H -0.2936 3.0139 0.0936
H -1.8577 0.4124 2.6366

13
CC#CN(O)C(=O)O conformer 2, 1.62 kcal/mol
C 2.5234 -1.0439 0.2846
C 1.2608 -0.3232 0.1629
C 0.2246 0.2871 0.0623
N -0.9489 0.9183 -0.0589
O -0.9504 2.3097 0.0871
C -2.1717 0.3446 -0.3010
O -3.1646 1.0237 -0.3853
O -2.1637 -0.9833 -0.4317
H 3.1915 -0.8048 -0.5398
H 2.3404 -2.1167 0.2737
H 3.0180 -0.7969 1.2215
H -1.8971 2.5010 -0.0489
H -1.2624 -1.3156 -0.3265

13
CC#CN(O)C(=O)O conformer 3, 2.06 kcal/mol
C 1.8668 -1.2124 -1.8279
C 0.8896 -0.6967 -0.8763
C 0.1002 -0.2448 -0.0883
N -0.7946 0.2038 0.8248
O -2.1507 0.0867 0.4160
C -0.5112 1.3778 1.5584
O 0.6082 1.7285 1.7701
O -1.5993 1.9927 2.0197
H 1.7521 -2.2864 -1.9588
H 2.8726 -1.0222 -1.4581
H 1.7628 -0.7297 -2.7972
H -2.4230 -0.7598 0.7862
H -2.3734 1.5625 1.6313

13
CC#CN(O)C(=O)O conformer 4, 3.64 kcal/mol
C 2.0903 -0.0009 2.1539
C 1.1293 -0.1180 1.0640
C 0.3267 -0.1968 0.1708
N -0.5585 -0.3063 -0.8325
O -0.3528 -1.4058 -1.6917
C -1.5586 0.5892 -1.0585
O -1.7915 1.5593 -0.3895
O -2.2655 0.2179 -2.1564
H 2.0655 -0.8818 2.7920
H 1.8462 0.8669 2.7637
H 3.1011 0.1252 1.7720
H -1.0765 -1.3298 -2.3273
H -2.9558 0.8807 -2.2604